Reaction enthalpies from bond strengths, calculated (gas phase, 298.15 K, bond dissociation enthalpies in kJ/mol, ±1.8 kJ/mol):

BrC1=CC1 + chloromethane, CCl → methane, C + ClC1C=C1Br: ΔH -35.8 kJ/mol
  broken: H-C in BrC1=CC1 418.3, C-Cl in chloromethane, CCl 349.7
  formed: H-C in methane, C 438.0, C-Cl in ClC1C=C1Br 365.8